Enthalpies of isomers, computed (gas phase, 298.15 K, ±1.1 kJ/mol)

**C14H25N3O4**

isomer: ΔH relative to the lowest isomer listed (kJ/mol)
CO[C@@H]1CC[C@@H](/N=C\[C@H]2C[C@@H](C(=O)O)C[C@@H](N)N2)C[C@H]1O: 9.8
CO[C@@H]1CC[C@@H](/N=C/[C@@H]2C[C@@H](C(=O)O)C[C@@H](N)N2)C[C@H]1O: 0.0
CO[C@@H]1CC[C@@H](/N=C/[C@H]2C[C@H](C(=O)O)C[C@H](N)N2)C[C@H]1O: 3.7
CO[C@@H]1CC[C@@H](/N=C\[C@H]2C[C@@H](C(=O)O)C[C@@H](N)N2)C[C@@H]1O: 5.8

**C14H14O3**

CC(=O)O[C@H]1C=C[C@H](Oc2ccccc2)C=C1: 0.7
CC(=O)O[C@H]1C=C[C@@H](Oc2ccccc2)C=C1: 0.0

**C8H12O2**

C/C=C/C(=O)OCC1CC1: 0.0
C/C=C\C(=O)OCC1CC1: 7.9